Calculated conformers of CC(C)(C)[C@]1(Oc2nnon2)C[C@H](C(N)=O)CC[C@H]1CCO (isolated molecules, atoms numbered as in the SMILES, hydrogens last, ±0.4 kJ/mol)

| conformer | shape | ΔE (kJ/mol) |
| --- | --- | --- |
| 1 | C1-C2-C5-O6 -33°; C2-C5-O6-C7 -68°; C5-O6-C7-N8 -61°; C12-C13-C14-N15 86°; C13-C14-N15-H35 -8°; C2 on C5 equatorial; O6 on C5 axial; C14 on C13 equatorial; C20 on C19 equatorial | 0.0 |
| 2 | C1-C2-C5-O6 -31°; C2-C5-O6-C7 -75°; C5-O6-C7-N8 151°; C12-C13-C14-N15 79°; C13-C14-N15-H35 -172°; C2 on C5 equatorial; O6 on C5 axial; C14 on C13 equatorial; C20 on C19 equatorial | 0.9 |
| 3 | C1-C2-C5-O6 85°; C2-C5-O6-C7 -68°; C5-O6-C7-N8 -61°; C12-C13-C14-N15 85°; C13-C14-N15-H35 -7°; C2 on C5 equatorial; O6 on C5 axial; C14 on C13 equatorial; C20 on C19 equatorial | 4.5 |
| 4 | C1-C2-C5-O6 -37°; C2-C5-O6-C7 -67°; C5-O6-C7-N8 -63°; C12-C13-C14-N15 85°; C13-C14-N15-H35 -6°; C2 on C5 equatorial; O6 on C5 axial; C14 on C13 equatorial; C20 on C19 equatorial | 5.1 |
| 5 | C1-C2-C5-O6 -166°; C2-C5-O6-C7 -79°; C5-O6-C7-N8 148°; C12-C13-C14-N15 81°; C13-C14-N15-H35 -172°; C2 on C5 equatorial; O6 on C5 axial; C14 on C13 equatorial; C20 on C19 equatorial | 7.8 |